Computed proton affinities (isolated molecules, 298.15 K, ±0.02 eV)

**C=CC=C(C=O)P(C)C**

ion formed	atom	proton affinity (eV)
C=CC=C(C=O)[PH+](C)C	P	9.903
C=CC=C(C=[OH+])P(C)C	O	8.951

**C=CC=C(C=O)S(C)(=O)=O**

ion formed	atom	proton affinity (eV)
C=CC=C(C=[OH+])S(C)(=O)=O	O	8.871
C=CC=C(C=O)S(C)(=O)=[OH+]	O	8.543

**C=CC=C(C=O)SC**

ion formed	atom	proton affinity (eV)
C=CC=C(C=[OH+])SC	O	8.964
C=CC=C(C=O)[SH+]C	S	8.649

**C=CC=C(C=O)c1ccc(C)cc1**

ion formed	atom	proton affinity (eV)
C=CC=C(C=[OH+])c1ccc(C)cc1	O	8.955

**C=CC=C(C=O)c1ccc(Cl)cc1**

ion formed	atom	proton affinity (eV)
C=CC=C(C=[OH+])c1ccc(Cl)cc1	O	8.953

**C=CC=C(C=O)c1ccc(F)cc1**

ion formed	atom	proton affinity (eV)
C=CC=C(C=[OH+])c1ccc(F)cc1	O	8.961